# Dissociation curves, computed (isolated molecules, molecules kept rigid in the shapes that they have in contact, zero with the same shapes far apart, from a machine-learned potential, ±0.4 kJ/mol)

## C=C(O)CCC and CN, H···N

| distance (Å) | interaction energy (kJ/mol) |
| --- | --- |
| 1.44 | -15 |
| 1.64 | -38 |
| 1.84 | -43 |
| 2.04 | -41 |
| 2.24 | -35 |
| 2.54 | -27 |
| 2.84 | -20 |
| 3.34 | -12 |
| 3.84 | -7 |
| 4.84 | -3 |
| 5.84 | -1 |
| 7.84 | 0 |

## C=NCCC and CC, C···C

| distance (Å) | interaction energy (kJ/mol) |
| --- | --- |
| 3.39 | -4 |
| 3.59 | -8 |
| 3.79 | -9 |
| 3.99 | -9 |
| 4.19 | -8 |
| 4.49 | -6 |
| 4.79 | -4 |
| 5.29 | -2 |
| 5.79 | -1 |
| 6.79 | -1 |
| 7.79 | 0 |
| 9.79 | 0 |

## ClCCCCl and C1CCOC1, Cl···C

| distance (Å) | interaction energy (kJ/mol) |
| --- | --- |
| 3.38 | -11 |
| 3.58 | -19 |
| 3.78 | -21 |
| 3.98 | -20 |
| 4.18 | -17 |
| 4.48 | -14 |
| 4.78 | -11 |
| 5.28 | -7 |
| 5.78 | -5 |
| 6.78 | -2 |
| 7.78 | -1 |
| 9.78 | 0 |